Electron affinities of radicals (calculated, gas phase, 298.15 K, machine-learned potential, ±0.02 eV):

radical: anion, electron affinity (eV)
C=CC(C[NH])OC(=O)CC#N: C=CC(C[NH-])OC(=O)CC#N, 1.461
C=CC(CN)OC(=O)[CH]C#N: C=CC(CN)OC(=O)[CH-]C#N, 3.061
C=CC(C[NH])OC(=O)CC1CC1: C=CC(C[NH-])OC(=O)CC1CC1, 1.116
C=CC(CN)OC(=O)[CH]C1CC1: C=CC(CN)OC(=O)[CH-]C1CC1, 1.764
C=CC(C[NH])OC(=O)CC1CCC1: C=CC(C[NH-])OC(=O)CC1CCC1, 1.205
C=CC(CN)OC(=O)[CH]C1CCC1: C=CC(CN)OC(=O)[CH-]C1CCC1, 1.923